**Computed conformers (gas phase, atoms numbered as in the SMILES, hydrogens last, machine-learned potential, ±0.4 kJ/mol)**

NC[C@@H](c1nnc(N[C@H]2C[C@@H]3CCC[C@@H]3CO2)o1)c1cncs1

conformer: shape, ΔE (kJ/mol)
1: H24-N1-C2-C3 -174°; N1-C2-C3-C4 173°; C2-C3-C4-N5 10°; N6-C7-N8-C9 -20°; C7-N8-C9-C10 164°; N8 on C9 equatorial; C12 on C11 axial; C14 on C15 equatorial, 0.0
2: H24-N1-C2-C3 -78°; N1-C2-C3-C4 62°; C2-C3-C4-N5 14°; N6-C7-N8-C9 -15°; C7-N8-C9-C10 73°; N8 on C9 axial; C12 on C11 equatorial; C14 on C15 axial, 2.4
3: H24-N1-C2-C3 -77°; N1-C2-C3-C4 62°; C2-C3-C4-N5 12°; N6-C7-N8-C9 -16°; C7-N8-C9-C10 84°; N8 on C9 equatorial; C12 on C11 axial; C14 on C15 equatorial, 2.5
4: H24-N1-C2-C3 -173°; N1-C2-C3-C4 173°; C2-C3-C4-N5 3°; N6-C7-N8-C9 -17°; C7-N8-C9-C10 83°; N8 on C9 equatorial; C12 on C11 axial; C14 on C15 equatorial, 7.1
5: H24-N1-C2-C3 58°; N1-C2-C3-C4 57°; C2-C3-C4-N5 -117°; N6-C7-N8-C9 -15°; C7-N8-C9-C10 82°; N8 on C9 equatorial; C12 on C11 axial; C14 on C15 equatorial, 12.0

NC[C@@H](O)Cc1nn[nH]n1

1: H11-N1-C2-C3 156°; N1-C2-C3-O4 -58°; C2-C3-O4-H16 42°; C2-C3-C5-C6 56°; C3-C5-C6-N7 76°; hydrogen bond O4-H···N1 2.25 Å, 0.0
2: H11-N1-C2-C3 78°; N1-C2-C3-O4 55°; C2-C3-O4-H16 -39°; C2-C3-C5-C6 65°; C3-C5-C6-N7 62°; hydrogen bond O4-H···N1 2.18 Å, 0.2
3: H11-N1-C2-C3 -67°; N1-C2-C3-O4 -59°; C2-C3-O4-H16 176°; C2-C3-C5-C6 174°; C3-C5-C6-N7 41°; hydrogen bond O4-H···N7 2.07 Å, 1.7
4: H11-N1-C2-C3 82°; N1-C2-C3-O4 179°; C2-C3-O4-H16 78°; C2-C3-C5-C6 -55°; C3-C5-C6-N7 -60°; hydrogen bond O4-H···N7 2.19 Å, 3.7
5: H11-N1-C2-C3 167°; N1-C2-C3-O4 173°; C2-C3-O4-H16 73°; C2-C3-C5-C6 -61°; C3-C5-C6-N7 -37°; hydrogen bond O4-H···N7 2.08 Å, 4.5

C=C[C@@H](O)C(F)(F)F

1: C1-C2-C3-O4 9°; C2-C3-O4-H13 56°; C2-C3-C5-F6 54°, 0.0
2: C1-C2-C3-O4 119°; C2-C3-O4-H13 -47°; C2-C3-C5-F6 -58°, 4.9
3: C1-C2-C3-O4 -120°; C2-C3-O4-H13 52°; C2-C3-C5-F6 -64°, 6.9
4: C1-C2-C3-O4 -130°; C2-C3-O4-H13 -171°; C2-C3-C5-F6 -57°, 9.1